Reaction enthalpies from bond strengths (calculated, gas phase, 298.15 K, bond dissociation enthalpies in kcal/mol, ±0.6 kcal/mol):

NC(=O)CC(=O)c1cccc(CO)c1 + CCl → C + NC(=O)CC(=O)c1cc(Cl)cc(CO)c1: ΔH -4.2 kcal/mol
  broken: H-C in NC(=O)CC(=O)c1cccc(CO)c1 113.0, C-Cl in CCl 83.6
  formed: H-C in C 104.7, C-Cl in NC(=O)CC(=O)c1cc(Cl)cc(CO)c1 96.1

NC(=O)c1cccc(C=CCC(F)(F)F)c1 + CCl → CC(N)=O + FC(F)(F)CC=Cc1cccc(Cl)c1: ΔH -0.4 kcal/mol
  broken: C-C in NC(=O)c1cccc(C=CCC(F)(F)F)c1 100.5, C-Cl in CCl 83.6
  formed: C-C in CC(N)=O 87.7, C-Cl in FC(F)(F)CC=Cc1cccc(Cl)c1 96.8